**Conformers (calculated, isolated molecules, atoms numbered as in the SMILES, hydrogens last, machine-learned potential, ±0.004 eV)**

O=C[C@H](O)/C=C/Cc1ccccc1

conformer: shape | ΔE (eV)
1: O1-C2-C3-O4 0°; C2-C3-O4-H16 0°; C2-C3-C5-C6 118°; C5-C6-C7-C8 3°; C6-C7-C8-C9 -92°; hydrogen bond O4-H···O1 2.03 Å | 0.000
2: O1-C2-C3-O4 1°; C2-C3-O4-H16 2°; C2-C3-C5-C6 -106°; C5-C6-C7-C8 -118°; C6-C7-C8-C9 -95°; hydrogen bond O4-H···O1 2.04 Å | 0.017
3: O1-C2-C3-O4 0°; C2-C3-O4-H16 2°; C2-C3-C5-C6 -106°; C5-C6-C7-C8 121°; C6-C7-C8-C9 -71°; hydrogen bond O4-H···O1 2.04 Å | 0.019
4: O1-C2-C3-O4 0°; C2-C3-O4-H16 0°; C2-C3-C5-C6 116°; C5-C6-C7-C8 118°; C6-C7-C8-C9 109°; hydrogen bond O4-H···O1 2.04 Å | 0.033
5: O1-C2-C3-O4 0°; C2-C3-O4-H16 0°; C2-C3-C5-C6 116°; C5-C6-C7-C8 121°; C6-C7-C8-C9 -97°; hydrogen bond O4-H···O1 2.04 Å | 0.042

O=C[C@H](O)/C=C\Cc1ccccc1

1: O1-C2-C3-O4 1°; C2-C3-O4-H16 1°; C2-C3-C5-C6 -97°; C5-C6-C7-C8 70°; C6-C7-C8-C9 -126°; hydrogen bond O4-H···O1 2.02 Å | 0.000
2: O1-C2-C3-O4 2°; C2-C3-O4-H16 1°; C2-C3-C5-C6 -106°; C5-C6-C7-C8 -119°; C6-C7-C8-C9 55°; hydrogen bond O4-H···O1 2.04 Å | 0.023
3: O1-C2-C3-O4 -1°; C2-C3-O4-H16 4°; C2-C3-C5-C6 -109°; C5-C6-C7-C8 115°; C6-C7-C8-C9 97°; hydrogen bond O4-H···O1 2.04 Å | 0.039
4: O1-C2-C3-O4 -2°; C2-C3-O4-H16 8°; C2-C3-C5-C6 70°; C5-C6-C7-C8 116°; C6-C7-C8-C9 -70°; hydrogen bond O4-H···O1 2.04 Å | 0.057

C[S@](=O)CC=C=Cc1ccc(N)cc1

1: C1-S2-C4-C5 -79°; S2-C4-C5-C6 96°; C6-C7-C8-C9 166°; C10-C11-N12-H24 -26° | 0.000
2: C1-S2-C4-C5 60°; S2-C4-C5-C6 -127°; C6-C7-C8-C9 1°; C10-C11-N12-H24 157° | 0.000
3: C1-S2-C4-C5 61°; S2-C4-C5-C6 -119°; C6-C7-C8-C9 179°; C10-C11-N12-H24 26° | 0.004
4: C1-S2-C4-C5 175°; S2-C4-C5-C6 114°; C6-C7-C8-C9 -1°; C10-C11-N12-H24 -27° | 0.027

CS[C@H]1CCC[C@]23NC[C@]2(C=O)CCN[C@]3([N+](=O)[O-])C1

1: C1-S2-C3-C4 160°; C9-C10-C11-O12 -126°; N15-C16-N17-O18 172°; C6 on C7 axial; N8 on C7 equatorial; C9 on C10 equatorial; C11 on C10 axial; N17 on C16 axial; C20 on C16 equatorial; hydrogen bond N8-H···O18 2.22 Å | 0.000
2: C1-S2-C3-C4 -72°; C9-C10-C11-O12 -122°; N15-C16-N17-O18 1°; C6 on C7 axial; N8 on C7 equatorial; C9 on C10 equatorial; C11 on C10 axial; N17 on C16 axial; C20 on C16 equatorial | 0.005
3: C1-S2-C3-C4 171°; C9-C10-C11-O12 -124°; N15-C16-N17-O18 177°; C6 on C7 axial; N8 on C7 equatorial; C9 on C10 equatorial; C11 on C10 axial; N17 on C16 axial; C20 on C16 equatorial | 0.015
4: C1-S2-C3-C4 72°; C9-C10-C11-O12 -123°; N15-C16-N17-O18 178°; C6 on C7 axial; N8 on C7 equatorial; C9 on C10 equatorial; C11 on C10 axial; N17 on C16 axial; C20 on C16 equatorial | 0.025
5: C1-S2-C3-C4 -72°; C9-C10-C11-O12 21°; N15-C16-N17-O18 178°; C6 on C7 axial; N8 on C7 equatorial; C9 on C10 equatorial; C11 on C10 axial; N17 on C16 axial; C20 on C16 equatorial | 0.103

CS[C@H]1CCC[C@]23NC[C@@]2(C=O)CCN[C@]3([N+](=O)[O-])C1

1: C1-S2-C3-C4 168°; C9-C10-C11-O12 -6°; N15-C16-N17-O18 176° | 0.000
2: C1-S2-C3-C4 67°; C9-C10-C11-O12 -6°; N15-C16-N17-O18 -7° | 0.017
3: C1-S2-C3-C4 167°; C9-C10-C11-O12 131°; N15-C16-N17-O18 -8° | 0.025
4: C1-S2-C3-C4 165°; C9-C10-C11-O12 6°; N15-C16-N17-O18 6° | 0.208

C=C/C=C(\CC(C)=O)C(=O)CN

1: C1-C2-C3-C4 179°; C3-C4-C5-C6 115°; C4-C5-C6-C7 147°; C3-C4-C9-O10 178°; C4-C9-C11-N12 -178° | 0.000
2: C1-C2-C3-C4 -179°; C3-C4-C5-C6 -110°; C4-C5-C6-C7 -141°; C3-C4-C9-O10 178°; C4-C9-C11-N12 171° | 0.055
3: C1-C2-C3-C4 -178°; C3-C4-C5-C6 109°; C4-C5-C6-C7 -28°; C3-C4-C9-O10 -170°; C4-C9-C11-N12 176° | 0.074
4: C1-C2-C3-C4 -180°; C3-C4-C5-C6 -76°; C4-C5-C6-C7 -73°; C3-C4-C9-O10 178°; C4-C9-C11-N12 80° | 0.079
5: C1-C2-C3-C4 -179°; C3-C4-C5-C6 -87°; C4-C5-C6-C7 -113°; C3-C4-C9-O10 167°; C4-C9-C11-N12 77° | 0.125